Relaxed molecules: calculated positions (Å); atoms in the order of the SMILES, hydrogens last

**NC(=O)/C=C\C=N\Oc1ccccc1**

Bonds of each atom but hydrogen, with their lengths:
N1: C2 1.360, H15 1.001, H16 1.004
C2: N1 1.360, O3 1.218, C4 1.486
O3: C2 1.218
C4: C2 1.486, C5 1.344, H17 1.083
C5: C4 1.344, C6 1.449, H18 1.083
C6: C5 1.449, N7 1.284, H19 1.082
N7: C6 1.284, O8 1.387
O8: N7 1.387, C9 1.378
C9: O8 1.378, C10 1.391, C14 1.389
C10: C9 1.391, C11 1.388, H20 1.079
C11: C10 1.388, C12 1.391, H21 1.081
C12: C11 1.391, C13 1.388, H22 1.080
C13: C12 1.388, C14 1.393, H23 1.081
C14: C9 1.389, C13 1.393, H24 1.076

Angles: N1–C2–O3 122°, N1–C2–C4 114°, O3–C2–C4 125°, C2–C4–C5 125°, C4–C5–C6 127°, C5–C6–N7 116°, C6–N7–O8 110°, N7–O8–C9 113°, O8–C9–C10 114°, O8–C9–C14 124°, C10–C9–C14 121°, C9–C10–C11 119°, C10–C11–C12 120°, C11–C12–C13 119°, C12–C13–C14 121°, C9–C14–C13 118°

24
NC(=O)/C=C\C=N\Oc1ccccc1
N -4.573 -3.155 1.283
C -3.551 -2.278 1.094
O -3.487 -1.226 1.704
C -2.556 -2.729 0.087
C -1.454 -2.049 -0.272
C -1.025 -0.765 0.245
N 0.069 -0.302 -0.242
O 0.357 0.925 0.338
C 1.519 1.494 -0.137
C 1.829 2.725 0.432
C 2.977 3.391 0.026
C 3.811 2.834 -0.938
C 3.484 1.605 -1.493
C 2.337 0.919 -1.101
H -4.614 -4.037 0.812
H -5.274 -2.927 1.964
H -2.743 -3.682 -0.393
H -0.801 -2.479 -1.021
H -1.600 -0.238 0.995
H 1.169 3.140 1.178
H 3.218 4.348 0.467
H 4.703 3.355 -1.253
H 4.125 1.164 -2.244
H 2.080 -0.034 -1.530

**CS(=O)(=O)/C=C\C=C\c1ccncc1**

Bonds of each atom but hydrogen, with their lengths:
C1: S2 1.766, H15 1.086, H16 1.086, H17 1.088
S2: C1 1.766, O3 1.434, O4 1.431, C5 1.756
O3: S2 1.434
O4: S2 1.431
C5: S2 1.756, C6 1.344, H18 1.082
C6: C5 1.344, C7 1.446, H19 1.087
C7: C6 1.446, C8 1.346, H20 1.079
C8: C7 1.346, C9 1.462, H21 1.084
C9: C8 1.462, C10 1.398, C14 1.394
C10: C9 1.398, C11 1.386, H22 1.081
C11: C10 1.386, N12 1.338, H23 1.082
N12: C11 1.338, C13 1.333
C13: N12 1.333, C14 1.389, H24 1.081
C14: C9 1.394, C13 1.389, H25 1.083

Angles: C1–S2–O3 107°, C1–S2–O4 108°, C1–S2–C5 103°, O3–S2–O4 120°, O3–S2–C5 110°, O4–S2–C5 107°, S2–C5–C6 127°, C5–C6–C7 129°, C6–C7–C8 121°, C7–C8–C9 126°, C8–C9–C10 123°, C8–C9–C14 120°, C10–C9–C14 117°, C9–C10–C11 119°, C10–C11–N12 124°, C11–N12–C13 117°, N12–C13–C14 124°, C9–C14–C13 120°

25
CS(=O)(=O)/C=C\C=C\c1ccncc1
C 3.690 -0.556 -1.856
S 3.419 -0.716 -0.118
O 2.856 0.519 0.346
O 4.622 -1.223 0.468
C 2.230 -2.004 -0.017
C 0.904 -1.861 0.151
C 0.136 -0.641 0.262
C -1.202 -0.686 0.397
C -2.085 0.474 0.509
C -1.622 1.792 0.570
C -2.541 2.825 0.667
N -3.867 2.648 0.708
C -4.305 1.390 0.655
C -3.466 0.287 0.558
H 4.006 -1.514 -2.259
H 2.775 -0.208 -2.327
H 4.484 0.179 -1.967
H 2.683 -2.984 -0.084
H 0.330 -2.782 0.209
H 0.669 0.297 0.237
H -1.692 -1.653 0.420
H -0.565 2.019 0.550
H -2.198 3.850 0.714
H -5.377 1.257 0.692
H -3.886 -0.710 0.517

**CC(=O)N[C@H]1CCC=C1CF**

Bonds of each atom but hydrogen, with their lengths:
C1: C2 1.508, H12 1.087, H13 1.089, H14 1.087
C2: C1 1.508, O3 1.221, N4 1.356
O3: C2 1.221
N4: C2 1.356, C5 1.448, H15 1.005
C5: N4 1.448, C6 1.538, C9 1.512, H16 1.095
C6: C5 1.538, C7 1.537, H17 1.087, H18 1.091
C7: C6 1.537, C8 1.503, H19 1.089, H20 1.092
C8: C7 1.503, C9 1.335, H21 1.082
C9: C5 1.512, C8 1.335, C10 1.483
C10: C9 1.483, F11 1.404, H22 1.088, H23 1.091
F11: C10 1.404

Angles: C1–C2–O3 122°, C1–C2–N4 116°, O3–C2–N4 122°, C2–N4–C5 121°, N4–C5–C6 115°, N4–C5–C9 113°, C6–C5–C9 103°, C5–C6–C7 105°, C6–C7–C8 103°, C7–C8–C9 112°, C5–C9–C8 111°, C5–C9–C10 123°, C8–C9–C10 126°, C9–C10–F11 110°

23
CC(=O)N[C@H]1CCC=C1CF
C -2.187 -1.082 -2.482
C -0.845 -0.578 -2.015
O 0.074 -0.359 -2.788
N -0.718 -0.389 -0.678
C 0.543 0.037 -0.107
C 0.847 1.536 -0.265
C 1.649 1.911 0.992
C 1.214 0.868 1.983
C 0.598 -0.158 1.391
C 0.104 -1.383 2.066
F -1.295 -1.454 1.967
H -2.560 -0.415 -3.255
H -2.049 -2.065 -2.929
H -2.918 -1.153 -1.681
H -1.483 -0.603 -0.063
H 1.328 -0.554 -0.590
H 1.357 1.756 -1.199
H -0.105 2.069 -0.262
H 1.453 2.926 1.335
H 2.725 1.835 0.819
H 1.423 0.921 3.043
H 0.352 -1.380 3.125
H 0.491 -2.289 1.598

**CC(=O)[C@H](O)/C=C/C(=O)c1ccccc1**

Bonds of each atom but hydrogen, with their lengths:
C1: C2 1.499, H16 1.088, H17 1.091, H18 1.085
C2: C1 1.499, O3 1.211, C4 1.532
O3: C2 1.211
C4: C2 1.532, O5 1.395, C6 1.498, H19 1.099
O5: C4 1.395, H20 0.968
C6: C4 1.498, C7 1.334, H21 1.083
C7: C6 1.334, C8 1.487, H22 1.079
C8: C7 1.487, O9 1.220, C10 1.493
O9: C8 1.220
C10: C8 1.493, C11 1.397, C15 1.395
C11: C10 1.397, C12 1.385, H23 1.080
C12: C11 1.385, C13 1.394, H24 1.081
C13: C12 1.394, C14 1.389, H25 1.081
C14: C13 1.389, C15 1.391, H26 1.080
C15: C10 1.395, C14 1.391, H27 1.080

Angles: C1–C2–O3 123°, C1–C2–C4 118°, O3–C2–C4 119°, C2–C4–O5 110°, C2–C4–C6 110°, O5–C4–C6 113°, C4–C6–C7 124°, C6–C7–C8 120°, C7–C8–O9 121°, C7–C8–C10 119°, O9–C8–C10 120°, C8–C10–C11 118°, C8–C10–C15 123°, C11–C10–C15 119°, C10–C11–C12 120°, C11–C12–C13 120°, C12–C13–C14 120°, C13–C14–C15 120°, C10–C15–C14 120°

27
CC(=O)[C@H](O)/C=C/C(=O)c1ccccc1
C 0.327 -4.374 -1.020
C -0.086 -3.870 0.330
O -1.015 -4.333 0.953
C 0.705 -2.713 0.948
O 0.145 -2.362 2.177
C 0.768 -1.560 -0.006
C 0.216 -0.370 0.237
C 0.313 0.708 -0.782
O 0.706 0.470 -1.912
C -0.091 2.094 -0.400
C -0.266 3.032 -1.421
C -0.625 4.335 -1.118
C -0.801 4.720 0.210
C -0.617 3.796 1.231
C -0.269 2.484 0.928
H 1.411 -4.422 -1.105
H -0.030 -3.677 -1.779
H -0.113 -5.350 -1.196
H 1.727 -3.091 1.091
H -0.580 -2.988 2.318
H 1.292 -1.709 -0.942
H -0.296 -0.199 1.171
H -0.114 2.715 -2.442
H -0.768 5.055 -1.912
H -1.077 5.738 0.446
H -0.744 4.093 2.262
H -0.121 1.779 1.732